Computed vibrations (isolated molecules, harmonic):

CSc1cc(C)no1, C5H7NOS

Vibrational wavenumbers, cm⁻¹: 10, 124, 132, 170, 182, 277, 340, 408, 458, 634, 669, 693, 734, 780, 910, 981, 985, 988, 1003, 1043, 1068, 1116, 1251, 1364, 1406, 1458, 1473, 1484, 1491, 1493, 1510, 1609, 3054, 3066, 3124, 3153, 3164, 3171, 3280
Zero-point energy: 3.115 eV
Entropy at 298.15 K (vibrations below 60 cm^-1 counted as 60): 381.4 J/(mol K)
Rotational constants (GHz): 5.493, 1.003, 0.863

N[C@@](O)(C[N+](=O)[O-])c1ccccc1, C8H10N2O3

Vibrational wavenumbers, cm⁻¹: 33, 51, 86, 101, 210, 250, 261, 326, 352, 365, 396, 413, 479, 501, 546, 556, 597, 626, 642, 713, 728, 782, 818, 869, 885, 906, 941, 952, 965, 1000, 1012, 1018, 1051, 1091, 1133, 1160, 1175, 1199, 1232, 1259, 1279, 1327, 1336, 1352, 1410, 1449, 1461, 1484, 1532, 1608, 1633, 1652, 1672, 3103, 3183, 3187, 3191, 3201, 3209, 3225, 3503, 3590, 3775
Zero-point energy: 4.962 eV
Entropy at 298.15 K (vibrations below 60 cm^-1 counted as 60): 443.3 J/(mol K)
Rotational constants (GHz): 1.885, 0.457, 0.426

C/C(S)=C\C(=O)O, C4H6O2S

Vibrational wavenumbers, cm⁻¹: 56, 114, 150, 188, 197, 304, 345, 448, 473, 600, 635, 755, 778, 876, 914, 947, 1043, 1066, 1124, 1192, 1322, 1397, 1424, 1483, 1506, 1670, 1785, 2720, 3043, 3105, 3184, 3191, 3777
Zero-point energy: 2.592 eV
Entropy at 298.15 K (vibrations below 60 cm^-1 counted as 60): 375.1 J/(mol K)
Rotational constants (GHz): 4.687, 1.184, 0.951

O=C(Oc1cccs1)c1ccccc1, C11H8O2S

Vibrational wavenumbers, cm⁻¹: 31, 44, 76, 93, 166, 201, 292, 300, 352, 409, 445, 463, 490, 569, 593, 624, 693, 693, 698, 711, 715, 759, 811, 823, 865, 867, 881, 910, 959, 1001, 1016, 1018, 1046, 1058, 1091, 1101, 1115, 1176, 1196, 1227, 1268, 1307, 1336, 1352, 1404, 1482, 1487, 1530, 1584, 1634, 1652, 1784, 3186, 3198, 3206, 3215, 3221, 3223, 3236, 3253
Zero-point energy: 4.410 eV
Entropy at 298.15 K (vibrations below 60 cm^-1 counted as 60): 448.7 J/(mol K)
Rotational constants (GHz): 2.153, 0.302, 0.265

C=CCCO[SiH2]CN, C5H13NOSi

Vibrational wavenumbers, cm⁻¹: 48, 64, 94, 114, 164, 167, 217, 284, 301, 355, 386, 540, 584, 604, 651, 727, 778, 790, 846, 900, 920, 942, 945, 979, 1016, 1027, 1052, 1068, 1105, 1121, 1156, 1263, 1270, 1310, 1335, 1360, 1404, 1419, 1462, 1469, 1478, 1520, 1668, 1692, 2229, 2237, 2980, 3017, 3028, 3054, 3055, 3085, 3144, 3156, 3243, 3492, 3578
Zero-point energy: 4.829 eV
Entropy at 298.15 K (vibrations below 60 cm^-1 counted as 60): 424.3 J/(mol K)
Rotational constants (GHz): 2.286, 1.196, 0.941

OB(O)[C@@H](CCl)c1ccccc1, C8H10BClO2

Vibrational wavenumbers, cm⁻¹: 27, 38, 61, 101, 132, 186, 232, 286, 329, 400, 410, 461, 529, 550, 574, 616, 628, 649, 713, 741, 765, 786, 860, 866, 928, 962, 988, 1007, 1019, 1031, 1040, 1052, 1074, 1098, 1173, 1176, 1190, 1202, 1229, 1311, 1321, 1346, 1367, 1384, 1435, 1488, 1490, 1533, 1631, 1653, 3019, 3093, 3160, 3163, 3177, 3188, 3197, 3209, 3835, 3852
Zero-point energy: 4.709 eV
Entropy at 298.15 K (vibrations below 60 cm^-1 counted as 60): 450.5 J/(mol K)
Rotational constants (GHz): 0.930, 0.660, 0.448